Computed reaction thermochemistry (isolated molecules, 298.15 K, ±2 kJ/mol)

reaction	type	heat of reaction (kJ/mol)	ΔG (kJ/mol)
C[SiH2]CF + ClCl (chlorine) -> FC[SiH2]CCl + Cl (hydrogen chloride)	chlorination of a saturated carbon	-101	-99
C[SiH2]CF + ClCl (chlorine) -> C[SiH2]C(F)Cl + Cl (hydrogen chloride)	chlorination of a saturated carbon	-128	-125
O=C(F)C[SiH3] + C (methane) -> CC(=O)F + C[SiH3]	exchange of groups with methane	3	-2
O=C(F)C[SiH3] + ClCl (chlorine) -> O=C(F)C([SiH3])Cl + Cl (hydrogen chloride)	chlorination of a saturated carbon	-88	-85
Nc1cncc(O)c1 + O[N+](=O)[O-] (nitric acid) -> Nc1cc(O)cnc1[N+](=O)[O-] + O (water)	nitration of the aromatic ring with nitric acid	-132	-126
Nc1cncc(O)c1 + ClCl (chlorine) -> Nc1cncc(O)c1Cl + Cl (hydrogen chloride)	chlorination of the aromatic ring	-128	-125
CN(C)CNC(=O)CS + ClCl (chlorine) -> CN(C)CNC(=O)C(S)Cl + Cl (hydrogen chloride)	chlorination of a saturated carbon	-102	-100
CN(C)CNC(=O)CS + C (methane) -> CCS + CN(C)CNC=O	exchange of groups with methane	40	29
CC1CCCC1CN + ClCl (chlorine) -> CC1CCCC1(Cl)CN + Cl (hydrogen chloride)	chlorination of a saturated carbon	-146	-140
CC1CCCC1CN + C (methane) -> CC1CCCC1C + CN (methylamine)	exchange of groups with methane	18	12
CCNC(N)=O + O (water) -> CCN (ethylamine) + NC(=O)O	hydrolysis of the C(=O)-N bond	17	11
CCNC(N)=O + C (methane) -> CC (ethane) + CNC(N)=O	exchange of groups with methane	20	15
CC1CCOC1 + ClCl (chlorine) -> CC1COCC1Cl + Cl (hydrogen chloride)	chlorination of a saturated carbon	-126	-123
CC1CCOC1 + ClCl (chlorine) -> ClCC1CCOC1 + Cl (hydrogen chloride)	chlorination of a saturated carbon	-121	-118
OCc1nccc(F)n1 + O[N+](=O)[O-] (nitric acid) -> O=[N+]([O-])c1cc(F)nc(CO)n1 + O (water)	nitration of the aromatic ring with nitric acid	-103	-97
OCc1nccc(F)n1 + ClCl (chlorine) -> OCc1ncc(Cl)c(F)n1 + Cl (hydrogen chloride)	chlorination of the aromatic ring	-103	-101